Computed reaction energies (gas phase, 298.15 K, ±0.7 kcal/mol)

| reaction | reaction enthalpy (kcal/mol) | Gibbs energy of reaction (kcal/mol) |
| --- | --- | --- |
| O=[N+]([O-])c1cnc(Cl)nc1S + O → Sc1ccnc(Cl)n1 + O[N+](=O)[O-] | 24.2 | 22.5 |
| Sc1cc(Cl)nc(Cl)n1 + Cl → Sc1ccnc(Cl)n1 + ClCl | 29.7 | 29.2 |
| Sc1nc(Cl)ncc1Cl + Cl → Sc1ccnc(Cl)n1 + ClCl | 26.9 | 26.3 |
| O=[N+]([O-])c1cc(S)nc(Cl)n1 + O → Sc1ccnc(Cl)n1 + O[N+](=O)[O-] | 24.8 | 23.4 |
| O=[N+]([O-])c1nccc(O)n1 + O=C=O → O=C(O)c1cc(O)nc([N+](=O)[O-])n1 | 6.4 | 17.4 |
| COC(=O)c1cc(O)nc([N+](=O)[O-])n1 + O → O=C(O)c1cc(O)nc([N+](=O)[O-])n1 + CO | 3.3 | 2.3 |
| CNC(=O)c1cc(O)nc([N+](=O)[O-])n1 + O → O=C(O)c1cc(O)nc([N+](=O)[O-])n1 + CN | 12.4 | 12.0 |
| Nc1nc(O)cc(C(=O)O)n1 + 2 O → O=C(O)c1cc(O)nc([N+](=O)[O-])n1 + 3 [H][H] | 128.8 | 125.5 |
| O=C(O)c1nc([N+](=O)[O-])nc(O)c1[N+](=O)[O-] + O → O=C(O)c1cc(O)nc([N+](=O)[O-])n1 + O[N+](=O)[O-] | 13.7 | 12.5 |
| O=C(O)c1nc([N+](=O)[O-])nc(O)c1Cl + Cl → O=C(O)c1cc(O)nc([N+](=O)[O-])n1 + ClCl | 20.6 | 20.1 |
| O=[N+]([O-])c1cnc(NB(O)O)[nH]1 + O → OB(O)Nc1ncc[nH]1 + O[N+](=O)[O-] | 30.8 | 29.3 |
| OB(O)Nc1ncc(Cl)[nH]1 + Cl → OB(O)Nc1ncc[nH]1 + ClCl | 26.3 | 25.9 |
| O=[N+]([O-])c1c[nH]c(NB(O)O)n1 + O → OB(O)Nc1ncc[nH]1 + O[N+](=O)[O-] | 29.8 | 28.4 |
| OB(O)Nc1nc(Cl)c[nH]1 + Cl → OB(O)Nc1ncc[nH]1 + ClCl | 28.2 | 27.7 |
| N + NCc1cnc(C(=O)O)nc1 → NCc1cnc(C(N)=O)nc1 + O | -3.4 | -3.9 |
| NC(=O)c1ncc(C(N)Cl)cn1 + Cl → NCc1cnc(C(N)=O)nc1 + ClCl | 32.9 | 31.9 |
| CN + Cc1cnc(C(N)=O)nc1 → NCc1cnc(C(N)=O)nc1 + C | -3.8 | -1.4 |
| NCc1cnc(C(N)=O)nc1[N+](=O)[O-] + O → NCc1cnc(C(N)=O)nc1 + O[N+](=O)[O-] | 25.4 | 23.7 |
| NCc1cnc(C(N)=O)nc1Cl + Cl → NCc1cnc(C(N)=O)nc1 + ClCl | 31.1 | 30.3 |
| Cc1ncc(CN)cn1 + NC=O → NCc1cnc(C(N)=O)nc1 + C | -4.9 | -1.9 |
| Cc1cc(Cc2ccccc2Cl)n[nH]1 + Cl → Cc1cc(Cc2ccccc2)n[nH]1 + ClCl | 29.9 | 29.0 |
| Cc1cc(C(Cl)c2ccccc2)n[nH]1 + Cl → Cc1cc(Cc2ccccc2)n[nH]1 + ClCl | 27.9 | 27.2 |
| Cc1cc(Cc2ccc([N+](=O)[O-])cc2)n[nH]1 + O → Cc1cc(Cc2ccccc2)n[nH]1 + O[N+](=O)[O-] | 31.5 | 29.9 |
| Cc1cc(Cc2ccc(Cl)cc2)n[nH]1 + Cl → Cc1cc(Cc2ccccc2)n[nH]1 + ClCl | 29.7 | 29.0 |
| Cc1[nH]nc(Cc2ccccc2)c1[N+](=O)[O-] + O → Cc1cc(Cc2ccccc2)n[nH]1 + O[N+](=O)[O-] | 30.8 | 28.2 |
| ClCc1cc(Cc2ccccc2)n[nH]1 + Cl → Cc1cc(Cc2ccccc2)n[nH]1 + ClCl | 26.2 | 24.9 |
| N#Cc1cc2ccc(C(=O)OCCl)cc2o1 + Cl → COC(=O)c1ccc2cc(C#N)oc2c1 + ClCl | 26.4 | 26.0 |
| COC(=O)c1ccc2cc(C#N)oc2c1[N+](=O)[O-] + O → COC(=O)c1ccc2cc(C#N)oc2c1 + O[N+](=O)[O-] | 18.0 | 16.6 |
| COC(=O)c1cc(Cl)c2cc(C#N)oc2c1 + Cl → COC(=O)c1ccc2cc(C#N)oc2c1 + ClCl | 28.4 | 27.9 |
| COC(=O)c1cc2oc(C#N)cc2cc1Cl + Cl → COC(=O)c1ccc2cc(C#N)oc2c1 + ClCl | 22.4 | 21.9 |
| COC(=O)c1ccc2cc(C(N)=O)oc2c1 → COC(=O)c1ccc2cc(C#N)oc2c1 + O | 23.0 | 11.8 |
| COC=O + Cc1ccc2cc(C#N)oc2c1 → COC(=O)c1ccc2cc(C#N)oc2c1 + C | -9.4 | -6.5 |
| COC(=O)c1cc2oc(C#N)cc2cc1[N+](=O)[O-] + O → COC(=O)c1ccc2cc(C#N)oc2c1 + O[N+](=O)[O-] | 22.0 | 20.5 |
| CO + N#Cc1cc2ccc(C(=O)O)cc2o1 → COC(=O)c1ccc2cc(C#N)oc2c1 + O | -5.2 | -4.0 |
| COC(CC(N)=O)OC → COC(CC#N)OC + O | 19.0 | 7.4 |
| COC(OC)C(Cl)C#N + Cl → COC(CC#N)OC + ClCl | 22.5 | 21.8 |
| CC#N + COC(C)OC → COC(CC#N)OC + C | -0.2 | 0.8 |
| COC(CC#N)OCCl + Cl → COC(CC#N)OC + ClCl | 32.1 | 31.1 |
| CCC#N + COCOC → COC(CC#N)OC + C | -5.1 | -3.4 |
| CN(C=CC=CB(O)O)CCl + Cl → CN(C)C=CC=CB(O)O + ClCl | 32.7 | 31.8 |
| CN(C)CC(Cl)C=CB(O)O → CN(C)C=CC=CB(O)O + Cl | 2.7 | -8.9 |
| CN(C)C=CC1CC=CCC1B(O)O → CN(C)C=CC=CB(O)O + C=CC=C | 30.8 | 15.5 |
| CN(C)CCC=CB(O)O → CN(C)C=CC=CB(O)O + [H][H] | 17.3 | 8.4 |
| CN(C)C=CC(Br)C(Br)B(O)O → CN(C)C=CC=CB(O)O + BrBr | 23.0 | 11.0 |
| CN(C)C=CC(O)CB(O)O → CN(C)C=CC=CB(O)O + O | 6.8 | -4.9 |
| CN(C)C1C=CC(B(O)O)CC1 → CN(C)C=CC=CB(O)O + C=C | 28.1 | 13.1 |
| CN(C)C(O)CC=CB(O)O → CN(C)C=CC=CB(O)O + O | 3.5 | -8.2 |